# Bond dissociation enthalpies (computed, isolated molecules, 298.15 K, ±0.02 eV)

## C#CC1CCC([N+](=O)[O-])C1

bond: radicals formed, bond dissociation enthalpy (eV)
- C-N: C#CC1C[CH]CC1 + O=[N+][O-], 2.606
- C-H: C#C[C]1CCC([N+](=O)[O-])C1 + [H] (hydrogen atom), 3.724
- C-H: C#CC1CC[C]([N+](=O)[O-])C1 + [H] (hydrogen atom), 4.010
- C-H: C#CC1C[CH]C([N+](=O)[O-])C1 + [H] (hydrogen atom), 4.209
- C-H: C#CC1[CH]C([N+](=O)[O-])CC1 + [H] (hydrogen atom), 4.281
- C-H: C#CC1[CH]CC([N+](=O)[O-])C1 + [H] (hydrogen atom), 4.283
- C-C: [C]#C + O=[N+]([O-])C1C[CH]CC1, 5.303
- C-H: [C]#CC1CCC([N+](=O)[O-])C1 + [H] (hydrogen atom), 5.781

## CN1CCC(Cl)CC1

- C-N: [CH3] (methyl radical) + ClC1CC[N]CC1, 3.512
- C-Cl: CN1CC[CH]CC1 + [Cl] (chlorine atom), 3.735
- C-H: CN1[CH]CC(Cl)CC1 + [H] (hydrogen atom), 3.990
- C-H: [CH2]N1CCC(Cl)CC1 + [H] (hydrogen atom), 4.034
- C-H: CN1CC[C](Cl)CC1 + [H] (hydrogen atom), 4.193
- C-H: CN1C[CH]C(Cl)CC1 + [H] (hydrogen atom), 4.316

## CC(C)CCN(C)c1coc(Cl)n1

- C-N: CC(C)CC[N]c1coc(Cl)n1 + [CH3] (methyl radical), 2.999
- C-N: [CH2]CC(C)C + C[N]c1coc(Cl)n1, 3.061
- C-C: [CH2]C(C)C + [CH2]N(C)c1coc(Cl)n1, 3.541
- C-C: C[CH]C (isopropyl radical) + [CH2]CN(C)c1coc(Cl)n1, 3.822
- C-C: [CH3] (methyl radical) + C[CH]CCN(C)c1coc(Cl)n1, 3.828
- C-H: [CH2]N(CCC(C)C)c1coc(Cl)n1 + [H] (hydrogen atom), 3.965
- C-H: CC(C)C[CH]N(C)c1coc(Cl)n1 + [H] (hydrogen atom), 4.016
- C-H: C[C](C)CCN(C)c1coc(Cl)n1 + [H] (hydrogen atom), 4.172
- C-H: CC(C)[CH]CN(C)c1coc(Cl)n1 + [H] (hydrogen atom), 4.287
- C-Cl: CC(C)CCN(C)c1co[c]n1 + [Cl] (chlorine atom), 4.316
- C-H: [CH2]C(C)CCN(C)c1coc(Cl)n1 + [H] (hydrogen atom), 4.409
- C-N: C[N]CCC(C)C + Clc1n[c]co1, 4.529
- C-H: CC(C)CCN(C)c1[c]oc(Cl)n1 + [H] (hydrogen atom), 4.861